# Computed geometry and vibrations (isolated molecules, Å, at the energy minimum)

## Cc1ccc(COC(=S)CN(C)C)cc1, C12H17NOS

Vibrational wavenumbers, cm⁻¹: 12, 18, 27, 39, 64, 102, 118, 163, 211, 250, 265, 276, 290, 323, 356, 378, 388, 413, 418, 451, 474, 521, 603, 647, 651, 718, 766, 770, 826, 833, 854, 859, 931, 967, 985, 988, 1020, 1024, 1043, 1065, 1072, 1074, 1126, 1131, 1147, 1188, 1202, 1223, 1237, 1249, 1261, 1309, 1318, 1331, 1353, 1362, 1371, 1416, 1418, 1445, 1448, 1464, 1478, 1484, 1494, 1496, 1499, 1503, 1511, 1526, 1557, 1626, 1666, 2969, 2976, 3040, 3054, 3072, 3073, 3080, 3106, 3119, 3123, 3128, 3129, 3141, 3166, 3175, 3183, 3197
Zero-point energy: 169.9 kcal/mol
Entropy at 298.15 K (vibrations below 60 cm^-1 counted as 60): 531.7 J/(mol K)
Rotational constants (GHz): 0.827, 0.332, 0.302

32
Cc1ccc(COC(=S)CN(C)C)cc1
C -3.462 -1.839 2.066
C -2.673 -1.253 0.930
C -1.811 -2.055 0.177
C -1.100 -1.527 -0.890
C -1.223 -0.179 -1.229
C -0.425 0.377 -2.369
O 0.981 0.427 -2.028
C 1.473 1.508 -1.424
S 0.664 2.889 -1.097
C 2.911 1.255 -1.012
N 3.055 0.713 0.331
C 2.700 1.643 1.388
C 2.397 -0.569 0.515
C -2.076 0.626 -0.481
C -2.795 0.090 0.584
H -3.862 -1.057 2.709
H -4.302 -2.425 1.691
H -2.845 -2.500 2.672
H -1.703 -3.102 0.428
H -0.436 -2.162 -1.463
H -0.759 1.373 -2.650
H -0.454 -0.288 -3.229
H 3.454 2.195 -1.063
H 3.345 0.542 -1.714
H 1.623 1.846 1.448
H 3.023 1.220 2.339
H 3.215 2.589 1.233
H 2.683 -1.246 -0.289
H 2.723 -0.995 1.463
H 1.300 -0.499 0.532
H -2.168 1.675 -0.725
H -3.453 0.729 1.158

## Cc1ccc(COC(=S)C[S@](C)=O)cc1, C11H14O2S2

Vibrational wavenumbers, cm⁻¹: 20, 27, 35, 45, 52, 92, 116, 153, 193, 210, 211, 242, 290, 322, 335, 369, 384, 413, 417, 474, 531, 532, 610, 649, 688, 710, 720, 761, 786, 825, 859, 864, 882, 956, 960, 977, 994, 1007, 1023, 1029, 1042, 1065, 1107, 1135, 1137, 1207, 1224, 1236, 1242, 1259, 1262, 1324, 1337, 1347, 1349, 1408, 1417, 1446, 1448, 1452, 1466, 1497, 1498, 1502, 1560, 1627, 1669, 3039, 3046, 3054, 3082, 3105, 3107, 3128, 3153, 3160, 3162, 3167, 3171, 3183, 3186
Zero-point energy: 144.1 kcal/mol
Entropy at 298.15 K (vibrations below 60 cm^-1 counted as 60): 542.0 J/(mol K)
Rotational constants (GHz): 0.939, 0.236, 0.198

29
Cc1ccc(COC(=S)C[S@](C)=O)cc1
C 3.165 2.505 -2.918
C 2.007 2.076 -2.062
C 2.126 0.985 -1.197
C 1.055 0.560 -0.423
C -0.170 1.223 -0.507
C -1.317 0.791 0.351
O -1.446 -0.637 0.207
C -2.213 -1.294 1.059
S -3.191 -0.635 2.192
C -2.010 -2.761 0.872
S -0.492 -3.348 1.738
C -1.066 -3.148 3.424
O 0.572 -2.341 1.531
C -0.300 2.306 -1.368
C 0.782 2.732 -2.133
H 3.083 3.554 -3.194
H 4.111 2.360 -2.399
H 3.201 1.921 -3.839
H 3.072 0.464 -1.127
H 1.158 -0.293 0.237
H -2.254 1.262 0.056
H -1.148 1.001 1.407
H -1.822 -2.987 -0.176
H -2.844 -3.342 1.255
H -0.229 -3.446 4.051
H -1.331 -2.109 3.604
H -1.918 -3.803 3.596
H -1.249 2.823 -1.442
H 0.668 3.580 -2.796

## FC(F)(F)COC(=S)CC(F)(F)F, C5H4F6OS

Vibrational wavenumbers, cm⁻¹: 15, 38, 43, 62, 109, 128, 208, 215, 266, 305, 367, 374, 435, 506, 541, 541, 548, 565, 586, 674, 718, 826, 859, 877, 939, 982, 1067, 1130, 1185, 1202, 1212, 1247, 1286, 1303, 1311, 1318, 1367, 1392, 1450, 1469, 1491, 3082, 3094, 3143, 3170
Zero-point energy: 62.4 kcal/mol
Entropy at 298.15 K (vibrations below 60 cm^-1 counted as 60): 475.4 J/(mol K)
Rotational constants (GHz): 1.093, 0.371, 0.311

17
FC(F)(F)COC(=S)CC(F)(F)F
F -0.286 2.073 -2.434
C -1.107 1.034 -2.298
F -0.555 -0.008 -2.915
F -2.250 1.327 -2.924
C -1.406 0.738 -0.849
O -0.162 0.452 -0.234
C -0.177 0.155 1.069
S -1.489 0.129 2.020
C 1.222 -0.159 1.528
C 1.629 -1.583 1.215
F 1.596 -1.842 -0.093
F 0.841 -2.472 1.819
F 2.879 -1.798 1.638
H -1.877 1.606 -0.389
H -2.078 -0.116 -0.782
H 1.289 -0.032 2.603
H 1.932 0.496 1.026

## FC(F)(F)COC(=S)CCl, C4H4ClF3OS

Vibrational wavenumbers, cm⁻¹: 28, 46, 55, 111, 142, 210, 236, 311, 367, 412, 508, 542, 574, 597, 685, 774, 798, 876, 928, 981, 1088, 1166, 1202, 1211, 1249, 1288, 1314, 1318, 1369, 1451, 1478, 1492, 3081, 3102, 3142, 3193
Zero-point energy: 53.4 kcal/mol
Entropy at 298.15 K (vibrations below 60 cm^-1 counted as 60): 432.3 J/(mol K)
Rotational constants (GHz): 1.407, 0.522, 0.423

14
FC(F)(F)COC(=S)CCl
F -2.683 -1.781 -1.047
C -2.013 -0.655 -0.786
F -1.916 0.039 -1.916
F -2.734 0.062 0.075
C -0.660 -1.012 -0.220
O 0.004 0.212 0.040
C 1.213 0.145 0.599
S 1.976 -1.210 1.063
C 1.779 1.527 0.752
Cl 2.223 2.177 -0.847
H -0.105 -1.606 -0.944
H -0.790 -1.587 0.695
H 2.673 1.497 1.360
H 1.033 2.194 1.176